# Calculated tautomers (gas phase, 298.15 K, ±1.4 to 3 kJ/mol)

tautomer A: tautomer B | ΔH (A to B) (kJ/mol) | ΔG (A to B) (kJ/mol)
C=C(O)Oc1cccc2ccc([N+](=O)[O-])cc12: CC(=O)Oc1cccc2ccc([N+](=O)[O-])cc12 | -102.9 | -105.0
O=[N+]([O-])c1ccc(C=NOC(O)=CCO)cc1: O=C(CCO)ON=Cc1ccc([N+](=O)[O-])cc1 | -94.7 | -94.7
N=C(O)C1CCC(CCCC2CC(S)C2)C1: NC(=O)C1CCC(CCCC2CC(S)C2)C1 | -51.1 | -54.9
NC(O)=C1CCC(CCCC2CC(S)C2)C1: NC(=O)C1CCC(CCCC2CC(S)C2)C1 | -93.2 | -96.2
CC(CCl)=[N+]([O-])O: CC(CCl)[N+](=O)[O-] | -47.0 | -43.8